A distorted molecule: calculated positions (Å) and forces (eV/Å, ±0.009); atoms in the order of the SMILES, hydrogens last

CC#C[C@H](C#N)CN(C)C

Energy above the relaxed shape: 1.446 eV

atom	x (Å)	y (Å)	z (Å)	Fx (eV/Å)	Fy (eV/Å)	Fz (eV/Å)
C1	-1.829	-1.867	3.527	2.786	3.322	1.814
C2	-1.509	-1.116	2.271	-1.713	-4.099	8.329
C3	-1.339	-0.828	1.179	2.121	3.657	-8.260
C4	-0.939	-0.200	-0.121	0.191	-1.261	0.035
C5	-1.423	-1.122	-1.202	2.243	4.307	4.581
N6	-1.778	-1.754	-2.045	-1.845	-3.431	-4.290
C7	0.649	0.030	-0.266	-4.250	3.894	1.219
N8	0.866	0.773	-1.485	2.364	-3.783	-0.095
C9	0.547	2.110	-1.430	-0.060	2.942	-1.991
C10	2.282	0.560	-1.818	1.320	1.587	1.283
H11	-0.884	-2.225	4.071	-1.075	0.427	-1.118
H12	-2.445	-2.690	3.414	-1.406	-1.307	-0.486
H13	-2.224	-1.107	4.272	-0.046	-1.126	-0.837
H14	-1.427	0.773	-0.248	-0.008	-0.387	0.080
H15	1.077	-0.883	-0.183	1.711	-2.587	-0.199
H16	0.887	0.684	0.619	0.182	-0.703	-0.412
H17	1.101	2.699	-0.679	-0.257	-0.146	0.265
H18	-0.540	2.258	-1.369	0.399	0.200	0.184
H19	0.887	2.548	-2.441	-0.734	-0.388	1.418
H20	2.526	1.009	-2.788	-0.106	-0.097	0.245
H21	2.548	-0.490	-1.823	-0.234	-0.141	-0.117
H22	3.023	1.067	-0.996	-1.581	-0.881	-1.647